## Bond strengths, computed (isolated molecules, 298.15 K, from a machine-learned potential, ±2 kJ/mol)

### C#CCC(N)(C#N)C1CC1

bond: radicals formed; bond dissociation enthalpy (kJ/mol)
- C-C: [C]#C + [CH2]C(N)(C#N)C1CC1; 525.6
- C-C: C#C[CH2] + N#C[C](N)C1CC1; 258.3
- C-N: C#CC[C](C#N)C1CC1 + [NH2] (amino radical); 319.1
- C-C: C#CC[C](N)C1CC1 + [C]#N; 459.4
- C-C: C#CC[C](N)C#N + [CH]1CC1; 349.0
- C-H: [C]#CCC(N)(C#N)C1CC1 + [H] (hydrogen atom); 559.0
- C-H: C#C[CH]C(N)(C#N)C1CC1 + [H] (hydrogen atom); 378.4
- N-H: C#CCC([NH])(C#N)C1CC1 + [H] (hydrogen atom); 430.9
- C-H: C#CCC(N)(C#N)[C]1CC1 + [H] (hydrogen atom); 448.5
- C-H: C#CCC(N)(C#N)C1[CH]C1 + [H] (hydrogen atom); 457.2

### C#CCC(N)(C#N)COC

- C-C: [C]#C + [CH2]C(N)(C#N)COC; 525.9
- C-C: C#C[CH2] + COC[C](N)C#N; 260.4
- C-N: C#CC[C](C#N)COC + [NH2] (amino radical); 335.5
- C-C: C#CC[C](N)COC + [C]#N; 461.6
- C-C: C#CC[C](N)C#N + [CH2]OC; 297.7
- C-O: C#CCC([CH2])(N)C#N + C[O] (methoxy radical); 364.4
- C-O: C#CCC(N)(C#N)C[O] + [CH3] (methyl radical); 353.3
- C-H: [C]#CCC(N)(C#N)COC + [H] (hydrogen atom); 559.5
- C-H: C#C[CH]C(N)(C#N)COC + [H] (hydrogen atom); 379.2
- N-H: C#CCC([NH])(C#N)COC + [H] (hydrogen atom); 434.1
- C-H: C#CCC(N)(C#N)[CH]OC + [H] (hydrogen atom); 404.2
- C-H: C#CCC(N)(C#N)CO[CH2] + [H] (hydrogen atom); 407.3

### C#CCCC(N)(S)C#N

- C-C: [C]#C + [CH2]CC(N)(S)C#N; 520.5
- C-C: C#C[CH2] + [CH2]C(N)(S)C#N; 329.6
- C-C: C#CC[CH2] + N#C[C](N)S; 306.1
- C-N: C#CCC[C](S)C#N + [NH2] (amino radical); 303.0
- C-S: C#CCC[C](N)C#N + [SH] (sulfanyl radical); 235.1
- C-C: C#CCC[C](N)S + [C]#N; 440.8
- C-H: [C]#CCCC(N)(S)C#N + [H] (hydrogen atom); 558.5
- C-H: C#C[CH]CC(N)(S)C#N + [H] (hydrogen atom); 377.0
- C-H: C#CC[CH]C(N)(S)C#N + [H] (hydrogen atom); 416.9
- N-H: C#CCCC([NH])(S)C#N + [H] (hydrogen atom); 424.9
- S-H: C#CCCC(N)([S])C#N + [H] (hydrogen atom); 365.1

### C#CCCC(N)C#N

- C-C: [C]#C + [CH2]CC(N)C#N; 523.8
- C-C: C#C[CH2] + [CH2]C(N)C#N; 337.3
- C-C: C#CC[CH2] + N#C[CH]N; 315.7
- C-N: C#CCC[CH]C#N + [NH2] (amino radical); 328.6
- C-C: C#CCC[CH]N + [C]#N; 470.1
- C-H: [C]#CCCC(N)C#N + [H] (hydrogen atom); 557.3
- C-H: C#C[CH]CC(N)C#N + [H] (hydrogen atom); 376.0
- C-H: C#CC[CH]C(N)C#N + [H] (hydrogen atom); 427.4
- C-H: C#CCC[C](N)C#N + [H] (hydrogen atom); 350.4
- N-H: C#CCCC([NH])C#N + [H] (hydrogen atom); 428.5